Geometry, computed (gas phase, Å, at the energy minimum):

25
C9H12FNOS
H -0.80 -2.09 2.81
C 0.16 -0.62 1.53
C 0.29 1.84 -1.03
F -1.24 -3.91 1.04
C 0.40 -1.26 -0.77
S -1.23 2.46 -0.27
H -2.37 0.76 -1.53
C -0.46 -1.84 1.81
C -0.22 -2.48 -0.51
H 2.91 1.69 -0.92
H -0.37 -3.22 -1.28
H 0.84 2.73 -1.34
N 2.44 0.81 -0.79
C -2.34 1.05 -0.48
C 1.20 1.03 -0.09
H 0.32 0.09 2.33
H 0.60 2.18 1.35
H 0.05 1.26 -1.92
C -0.64 -2.74 0.78
H 3.04 0.22 -0.22
O 1.44 1.79 1.08
H 0.75 -1.04 -1.77
H -2.05 0.21 0.14
H -3.32 1.40 -0.18
C 0.58 -0.32 0.24
SMILES: CSC[C@@](N)(O)c1ccc(F)cc1

21
C7H9NO4
O 0.07 -1.83 -0.95
H 1.28 2.25 0.35
H 1.93 0.13 -1.32
C -2.32 -0.61 0.12
H -1.39 2.27 0.11
C 2.02 -0.22 0.77
O -3.16 -1.15 -0.78
N 2.40 -1.52 0.73
H -1.55 0.47 -1.56
C 0.67 1.65 -0.32
O -2.42 -0.77 1.30
C -1.23 0.20 -0.55
H 0.62 2.13 -1.29
C 1.25 0.24 -0.48
H 1.94 -2.14 0.09
C -0.74 1.41 0.23
H -3.79 -1.69 -0.27
O 2.29 0.55 1.67
H -0.70 1.16 1.29
H 2.80 -1.89 1.57
C 0.03 -0.65 -0.71
SMILES: NC(=O)[C@@H]1CC[C@H](C(=O)O)C1=O

19
C7H7BN2O2
H -2.29 0.63 0.67
C -0.49 -0.39 0.18
C 0.99 -2.27 -0.15
B 0.19 2.08 -0.20
H -3.30 -1.66 1.14
H 1.18 -3.34 -0.14
C 1.71 0.02 -0.54
C 0.47 0.56 -0.19
O 1.19 2.93 -0.57
C -2.29 -1.50 0.81
N -1.41 -2.45 0.60
H 2.51 0.69 -0.83
C 1.97 -1.36 -0.52
H -1.20 3.44 0.15
N -1.80 -0.24 0.58
H 2.95 -1.72 -0.80
O -1.07 2.49 0.17
C -0.27 -1.77 0.20
H 0.97 3.86 -0.56
SMILES: OB(O)c1cccc2nc[nH]c12

8
C3HClFNO
C 0.65 -0.39 -0.58
F -2.38 -0.38 0.86
H 1.43 1.49 0.36
N -0.58 -1.02 -0.43
O -0.52 0.83 0.82
C 0.70 0.73 0.17
C -1.18 -0.24 0.39
Cl 1.86 -1.03 -1.58
SMILES: Fc1nc(Cl)co1

18
C6H7NO4
O 3.07 0.03 1.77
O -0.69 0.38 -1.07
C 1.65 0.41 -0.18
H 0.26 2.05 -0.54
H 1.66 -0.60 -0.57
H 0.87 0.70 3.02
C 2.02 0.35 1.29
H -1.70 -1.45 -2.65
H 2.38 1.00 -0.72
N 0.90 0.74 2.01
H -2.97 -0.76 -1.64
C 0.24 1.01 -0.21
C -1.06 -0.87 -0.71
O -1.32 1.25 1.66
C -0.22 1.01 1.25
O -0.59 -1.43 0.25
C -2.10 -1.42 -1.64
H -2.39 -2.41 -1.31
SMILES: CC(=O)O[C@@H]1CC(=O)NC1=O

27
C12H10N2O3
H -0.02 -0.57 2.29
C 0.82 -2.69 -1.21
C 2.78 -0.90 -0.94
H -3.40 0.10 1.06
O 3.22 2.39 0.46
C 1.93 -1.74 -1.07
C -0.08 0.25 1.58
O -3.42 -1.59 -0.80
C -0.48 -1.95 -1.08
O 2.00 3.82 -0.62
C 0.94 2.03 0.39
C -1.36 1.54 0.00
C -2.46 -0.44 1.08
H 1.99 0.82 1.80
H -2.38 -0.99 2.02
H 0.87 -3.45 -0.44
H -0.28 3.14 -0.98
C 1.04 1.01 1.32
C -0.25 2.33 -0.27
H 0.87 -3.17 -2.18
H 3.54 -0.17 -0.82
N -1.30 -2.21 -0.15
H -0.67 -1.16 -1.81
C -1.28 0.49 0.92
C -2.48 -1.44 -0.07
N 2.14 2.81 0.05
H -2.29 1.74 -0.52
SMILES: C#CC/C=N/C(=O)Cc1ccc([N+](=O)[O-])cc1